# (KCl)3 clusters by shape (from a machine-learned potential, ±0.017 eV), computed

| shape | neighbours per atom | length × width × height (Å) | energy above the lowest (eV) |
| --- | --- | --- | --- |
| flat ring | 2.0 | 5.7 × 5.0 × 0.0 | 0.06 |
| flat sheet | 2.3 | 5.8 × 3.2 × 0.0 | 0.00 |
| chain | 1.7 | 14.1 × 0.1 × 0.0 | 1.49 |

Lowest (Å):
Cl (-2.16, -0.25, 2.93); Cl (1.14, -0.63, 0.28); K (-0.85, -2.31, 1.54); K (2.84, 1.47, -0.74); Cl (1.60, 3.58, 0.64); K (-0.29, 1.71, 1.84)